# Dissociation curves, computed (isolated molecules, molecules kept rigid in the shapes that they have in contact, zero with the same shapes far apart, machine-learned potential, ±0.1 kcal/mol)

## Cl[C@@H]1CCN=N1 and c1cnc[nH]1, N···H

distance (Å)  energy (kcal/mol)
1.71          -3.1
1.91          -6.3
2.11          -7.1
2.31          -6.7
2.51          -5.9
2.81          -4.6
3.11          -3.6
3.61          -2.3
4.11          -1.6
5.11          -0.8
6.11          -0.5
8.11          -0.2

## CC(C)CCF and hydrogen bromide, Br, F···Br

distance (Å)  energy (kcal/mol)
3.02          -1.8
3.22          -3.8
3.42          -4.2
3.62          -4.0
3.82          -3.5
4.12          -2.7
4.42          -2.0
4.92          -1.2
5.42          -0.8
6.42          -0.3
7.42          -0.2
9.42          -0.1